Calculated bonds broken and formed (gas phase, 298.15 K, bond dissociation enthalpies in kJ/mol, from a machine-learned potential, ±2 kJ/mol)

O=Cc1cc(C=O)on1 + OO -> O + O=Cc1cc(C(=O)O)no1: ΔH -357.1 kJ/mol
  broken: H-C in O=Cc1cc(C=O)on1 389.6, O-O in OO 209.5
  formed: H-O in O 496.4, C-O in O=Cc1cc(C(=O)O)no1 459.8

C=CSC(Cl)C=C + BrBr -> C=CC(Cl)SC=CBr + Br: ΔH -46.1 kJ/mol
  broken: C-H in C=CSC(Cl)C=C 464.5, Br-Br in BrBr 192.5
  formed: C-Br in C=CC(Cl)SC=CBr 338.4, H-Br in Br 364.7

CCC=CO + ClCl -> Cl + CC(Cl)C=CO: ΔH -131.0 kJ/mol
  broken: H-C in CCC=CO 354.0, Cl-Cl in ClCl 242.0
  formed: H-Cl in Cl 431.1, C-Cl in CC(Cl)C=CO 295.9